Isomers of C10H17F3N4O3S2 (computed, gas phase, 298.15 K, machine-learned potential, ±0.3 kcal/mol)

isomer	relative enthalpy (kcal/mol)
CC(=O)N1CNC[C@H]1NS(=O)(=O)[C@@H]([C@H](S)C(F)(F)F)[C@@H]1CN1	0.0
CC(=O)N1CNC[C@H]1NS(=O)(=O)[C@H]([C@H]1CN1)[C@@H](S)C(F)(F)F	4.2
CC(=O)N1CNC[C@H]1NS(=O)(=O)[C@@H]([C@H]1CN1)[C@@H](S)C(F)(F)F	3.3
CC(=O)N1CNC[C@H]1NS(=O)(=O)[C@H]([C@H](S)C(F)(F)F)[C@@H]1CN1	3.7